Calculated reaction energies (gas phase, 298.15 K, ±0.6 kcal/mol)

reaction	ΔH (kcal/mol)	ΔG (kcal/mol)
Cc1cc(C(=O)O)ns1 → Cc1ccns1 + O=C=O	-4.8	-15.6
Cc1cc(C(=O)O)ns1 + CN → CNC(=O)c1cc(C)sn1 + O	-10.2	-10.0
Cc1cc(C(=O)O)ns1 + O[N+](=O)[O-] → Cc1snc(C(=O)O)c1[N+](=O)[O-] + O	-19.4	-17.7
Cc1cc(C(=O)O)ns1 + ClCl → O=C(O)c1cc(CCl)sn1 + Cl	-24.3	-23.3
Cc1cc(C(=O)O)ns1 + ClCl → Cc1snc(C(=O)O)c1Cl + Cl	-24.3	-23.7
Cc1cc(C(=O)O)ns1 + CO → COC(=O)c1cc(C)sn1 + O	-3.5	-2.6
C1CC(C2CSCS2)C1 + OO → O=S1CSC(C2CCC2)C1 + O	-52.0	-50.7
C1CC(C2CSCS2)C1 + ClCl → ClC1SCSC1C1CCC1 + Cl	-29.0	-28.2
C1CC(C2CSCS2)C1 + ClCl → ClC1(C2CSCS2)CCC1 + Cl	-32.0	-30.7
C1CC(C2CSCS2)C1 + [H][H] → CCC(C)C1CSCS1	-33.2	-25.9
C1CC(C2CSCS2)C1 + [H][H] → CCCCC1CSCS1	-33.1	-26.1
C1CC(C2CSCS2)C1 + OO → O=S1CSCC1C1CCC1 + O	-51.7	-50.2
C=Cc1ccnc(SC)n1 + ClCl → C=Cc1cc(Cl)nc(SC)n1 + Cl	-31.0	-30.6
C=Cc1ccnc(SC)n1 + O[N+](=O)[O-] → C=Cc1nc(SC)ncc1[N+](=O)[O-] + O	-24.1	-22.8
C=Cc1ccnc(SC)n1 + Cl → CSc1nccc(C(C)Cl)n1	-13.9	-3.1
C=Cc1ccnc(SC)n1 + C=CC=C → CSc1nccc(C2CC=CCC2)n1	-38.3	-23.7
C=Cc1ccnc(SC)n1 + O[N+](=O)[O-] → C=Cc1cc([N+](=O)[O-])nc(SC)n1 + O	-27.5	-26.2
C=Cc1ccnc(SC)n1 + BrBr → CSc1nccc(C(Br)CBr)n1	-26.1	-14.4
C=Cc1ccnc(SC)n1 + Br → CSc1nccc(CCBr)n1	-15.5	-4.6
C#CCC1C(=O)OCC1N(C)C + ClCl → C#CCC1(Cl)C(=O)OCC1N(C)C + Cl	-25.5	-24.4
C#CCC1C(=O)OCC1N(C)C + [H][H] → C=CCC1C(=O)OCC1N(C)C	-40.7	-31.8
C#CCC1C(=O)OCC1N(C)C + C → C#C + CCC1C(=O)OCC1N(C)C	7.1	7.5
C#CCC1C(=O)OCC1N(C)C + C → C#CC + CC1C(=O)OCC1N(C)C	2.3	1.2
C#CCC1C(=O)OCC1N(C)C + ClCl → C#CC(Cl)C1C(=O)OCC1N(C)C + Cl	-26.1	-25.3
CSCCC(C)S + OO → CC(S)CCS(C)=O + O	-52.4	-51.2
CSCCC(C)S + C → CCCSC + CCS	5.2	2.5
CSCCC(C)S + C → CCC(C)S + CSC	3.6	1.6
CSCCC(C)S + ClCl → CC(S)CCSCCl + Cl	-27.9	-26.9
CSCCC(C)S + ClCl → CSC(Cl)CC(C)S + Cl	-30.6	-29.9
COC1CC(Cl)C(=O)O1 + ClCl → O=C1OC(OCCl)CC1Cl + Cl	-30.5	-29.8
COC1CC(Cl)C(=O)O1 + O → COC1CC(O)C(=O)O1 + Cl	1.2	1.8
COC1CC(Cl)C(=O)O1 + ClCl → COC1OC(=O)C(Cl)C1Cl + Cl	-25.5	-25.0
COC1CC(Cl)C(=O)O1 → COC1C=CC(=O)O1 + Cl	10.6	0.0